## Enthalpies of isomers, computed (isolated molecules, 298.15 K)

### C13H11BrO (±3 kJ/mol)

isomer,enthalpy above the lowest of these (kJ/mol)
Oc1ccc(Cc2ccccc2)c(Br)c1,0
COc1cc(Br)cc(-c2ccccc2)c1,36
COc1ccc(-c2cccc(Br)c2)cc1,37
COc1ccc(-c2ccc(Br)cc2)cc1,37
Brc1cccc(OCc2ccccc2)c1,47
C=Cc1cc(Cc2ccccc2)oc1Br,120

### C8H14N2O2 (±0.9 kJ/mol)

isomer,enthalpy above the lowest of these (kJ/mol)
O=C(O)[C@H]1CNC[C@@H]2CCN[C@@H]21,0
O=C(O)[C@H]1CNC[C@@H]2CCN[C@H]21,4
O=C(O)[C@H]1CNC[C@H]2CCN[C@H]21,9
O=C(O)[C@H]1CNC[C@H]2CCN[C@@H]21,13